Bond lengths and angles, computed (gas phase, atoms numbered as in the SMILES, hydrogens last)

CNc1cnnc(CO[C@@]2(OCO)CCN[C@@H]2S)n1

bond: length (Å)
- C1-N2: 1.449
- N2-C3: 1.344
- C3:C4: 1.420
- C4:N5: 1.308
- N5:N6: 1.345
- N6:C7: 1.324
- C7-C8: 1.504
- C8-O9: 1.417
- O9-C10: 1.420
- C10-O11: 1.390
- O11-C12: 1.433
- C12-O13: 1.380
- C10-C14: 1.528
- C14-C15: 1.541
- C15-N16: 1.480
- N16-C17: 1.449
- C17-S18: 1.824
- C7:N19: 1.340
- N19:C3: 1.327
- C17-C10: 1.543
- C1-H20: 1.088
- C1-H21: 1.085
- C1-H22: 1.088
- N2-H23: 1.002
- C4-H24: 1.083
- C8-H25: 1.093
- C8-H26: 1.090
- C12-H27: 1.085
- C12-H28: 1.091
- O13-H29: 0.974
- C14-H30: 1.087
- C14-H31: 1.087
- C15-H32: 1.088
- C15-H33: 1.088
- N16-H34: 1.012
- C17-H35: 1.087
- S18-H36: 1.337

angle: value (degrees)
- C1-N2-C3: 122.2
- N2-C3-C4: 121.4
- N2-C3-N19: 118.9
- C4-C3-N19: 119.7
- C3-C4-N5: 121.7
- C4-N5-N6: 118.6
- N5-N6-C7: 118.1
- N6-C7-C8: 116.0
- N6-C7-N19: 126.9
- C8-C7-N19: 117.1
- C7-C8-O9: 107.5
- C8-O9-C10: 115.3
- O9-C10-O11: 112.1
- O9-C10-C14: 113.0

CNc1cnnc(CO[C@@]2(OCO)CCN[C@H]2S)n1

bond: length (Å)
- C1-N2: 1.450
- N2-C3: 1.343
- C3:C4: 1.423
- C4:N5: 1.305
- N5:N6: 1.355
- N6:C7: 1.318
- C7-C8: 1.499
- C8-O9: 1.428
- O9-C10: 1.404
- C10-O11: 1.406
- O11-C12: 1.420
- C12-O13: 1.387
- C10-C14: 1.544
- C14-C15: 1.532
- C15-N16: 1.461
- N16-C17: 1.441
- C17-S18: 1.846
- C7:N19: 1.349
- N19:C3: 1.323
- C17-C10: 1.550
- C1-H20: 1.085
- C1-H21: 1.089
- C1-H22: 1.088
- N2-H23: 1.002
- C4-H24: 1.083
- C8-H25: 1.087
- C8-H26: 1.092
- C12-H27: 1.092
- C12-H28: 1.087
- O13-H29: 0.973
- C14-H30: 1.087
- C14-H31: 1.086
- C15-H32: 1.095
- C15-H33: 1.087
- N16-H34: 1.011
- C17-H35: 1.087
- S18-H36: 1.338

angle: value (degrees)
- C1-N2-C3: 122.4
- N2-C3-C4: 121.3
- N2-C3-N19: 119.7
- C4-C3-N19: 119.1
- C3-C4-N5: 122.0
- C4-N5-N6: 119.0
- N5-N6-C7: 117.4
- N6-C7-C8: 116.7
- N6-C7-N19: 127.0
- C8-C7-N19: 116.3
- C7-C8-O9: 107.2
- C8-O9-C10: 115.3
- O9-C10-O11: 111.3
- O9-C10-C14: 107.7

CNc1cnnc(Cc2nnsn2)c1Br

bond: length (Å)
- C1-N2: 1.445
- N2-C3: 1.353
- C3:C4: 1.412
- C4:N5: 1.321
- N5:N6: 1.329
- N6:C7: 1.335
- C7-C8: 1.508
- C8-C9: 1.490
- C9:N10: 1.371
- N10:N11: 1.292
- N11:S12: 1.656
- S12:N13: 1.616
- C7:C14: 1.390
- C14-Br15: 1.887
- C14:C3: 1.392
- N13:C9: 1.317
- C1-H16: 1.090
- C1-H17: 1.092
- C1-H18: 1.085
- N2-H19: 1.004
- C4-H20: 1.081
- C8-H21: 1.090
- C8-H22: 1.090

angle: value (degrees)
- C1-N2-C3: 122.9
- N2-C3-C4: 122.4
- N2-C3-C14: 123.3
- C4-C3-C14: 114.3
- C3-C4-N5: 124.2
- C4-N5-N6: 120.3
- N5-N6-C7: 119.6
- N6-C7-C8: 116.3
- N6-C7-C14: 122.2
- C8-C7-C14: 121.5
- C7-C8-C9: 111.8
- C8-C9-N10: 120.0
- C8-C9-N13: 122.9
- N10-C9-N13: 117.1

CNc1cnncc1NOC

bond: length (Å)
- C1-N2: 1.451
- N2-C3: 1.384
- C3:C4: 1.394
- C4:N5: 1.335
- N5:N6: 1.324
- N6:C7: 1.337
- C7:C8: 1.386
- C8-N9: 1.408
- N9-O10: 1.413
- O10-C11: 1.421
- C8:C3: 1.395
- C1-H12: 1.094
- C1-H13: 1.086
- C1-H14: 1.088
- N2-H15: 1.009
- C4-H16: 1.080
- C7-H17: 1.079
- N9-H18: 1.016
- C11-H19: 1.087
- C11-H20: 1.090
- C11-H21: 1.089

angle: value (degrees)
- C1-N2-C3: 118.9
- N2-C3-C4: 124.6
- N2-C3-C8: 119.7
- C4-C3-C8: 115.6
- C3-C4-N5: 124.2
- C4-N5-N6: 119.7
- N5-N6-C7: 119.3
- N6-C7-C8: 123.7
- C7-C8-N9: 124.7
- C7-C8-C3: 117.5
- N9-C8-C3: 117.7
- C8-N9-O10: 111.9
- N9-O10-C11: 108.2

CNc1cnnnc1

bond: length (Å)
- C1-N2: 1.446
- N2-C3: 1.362
- C3:C4: 1.397
- C4:N5: 1.323
- N5:N6: 1.331
- N6:N7: 1.317
- N7:C8: 1.334
- C8:C3: 1.392
- C1-H9: 1.089
- C1-H10: 1.085
- C1-H11: 1.093
- N2-H12: 1.004
- C4-H13: 1.084
- C8-H14: 1.080

angle: value (degrees)
- C1-N2-C3: 121.5
- N2-C3-C4: 122.3
- N2-C3-C8: 124.2
- C4-C3-C8: 113.5
- C3-C4-N5: 122.8
- C4-N5-N6: 120.3
- N5-N6-N7: 120.2
- N6-N7-C8: 121.0
- N7-C8-C3: 122.1

CNc1cnoc1S(=O)(=O)[C@@H]1N[C@@H](F)C[C@@H](OC)S1

bond: length (Å)
- C1-N2: 1.451
- N2-C3: 1.367
- C3:C4: 1.428
- C4:N5: 1.309
- N5:O6: 1.371
- O6:C7: 1.358
- C7-S8: 1.730
- S8=O9: 1.432
- S8=O10: 1.442
- S8-C11: 1.829
- C11-N12: 1.433
- N12-C13: 1.449
- C13-F14: 1.381
- C13-C15: 1.511
- C15-C16: 1.510
- C16-O17: 1.390
- O17-C18: 1.420
- C16-S19: 1.849
- C7:C3: 1.370
- S19-C11: 1.790
- C1-H20: 1.089
- C1-H21: 1.086
- C1-H22: 1.093
- N2-H23: 1.008
- C4-H24: 1.077
- C11-H25: 1.092
- N12-H26: 1.014
- C13-H27: 1.093
- C15-H28: 1.089
- C15-H29: 1.090
- C16-H30: 1.092
- C18-H31: 1.085
- C18-H32: 1.091
- C18-H33: 1.092

angle: value (degrees)
- C1-N2-C3: 118.4
- N2-C3-C4: 128.1
- N2-C3-C7: 129.8
- C4-C3-C7: 102.1
- C3-C4-N5: 112.0
- C4-N5-O6: 107.0
- N5-O6-C7: 108.1
- O6-C7-S8: 120.6
- O6-C7-C3: 110.8
- S8-C7-C3: 128.7
- C7-S8-O9: 110.3
- C7-S8-O10: 105.0
- C7-S8-C11: 105.9
- O9-S8-O10: 120.3